Calculated proton affinities (isolated molecules, 298.15 K, ±0.5 kcal/mol)

NCC(CS)CCO:

| ion formed | atom | proton affinity (kcal/mol) |
| --- | --- | --- |
| [NH3+]CC(CS)CCO | N | 233.5 |

NCCC(O)CC(N)=O:

| ion formed | atom | proton affinity (kcal/mol) |
| --- | --- | --- |
| NC(=O)CC(O)CC[NH3+] | N | 234.3 |